Bond dissociation enthalpy by substituent (calculated, isolated molecules, 298.15 K, ±0.5 kcal/mol)

{"substituent": "4-chlorophenyl", "molecule": "O=CC(Cl)Cc1ccc(Cl)cc1", "product": "O=CC(Cl)[CH]c1ccc(Cl)cc1 + [H]", "bond_dissociation_enthalpy_kcal_per_mol": 88.1}
{"substituent": "4-cyanophenyl", "molecule": "N#Cc1ccc(CC(Cl)C=O)cc1", "product": "N#Cc1ccc([CH]C(Cl)C=O)cc1 + [H]", "bond_dissociation_enthalpy_kcal_per_mol": 88.2}
{"substituent": "propynyl", "molecule": "CC#CCC(Cl)C=O", "product": "CC#C[CH]C(Cl)C=O + [H]", "bond_dissociation_enthalpy_kcal_per_mol": 88.7}
{"substituent": "amino", "molecule": "NCC(Cl)C=O", "product": "N[CH]C(Cl)C=O + [H]", "bond_dissociation_enthalpy_kcal_per_mol": 89.8}
{"substituent": "tert-butyl", "molecule": "CC(C)(C)CC(Cl)C=O", "product": "CC(C)(C)[CH]C(Cl)C=O + [H]", "bond_dissociation_enthalpy_kcal_per_mol": 97.2}
{"substituent": "chloromethyl", "molecule": "O=CC(Cl)CCCl", "product": "O=CC(Cl)[CH]CCl + [H]", "bond_dissociation_enthalpy_kcal_per_mol": 99.5}
{"substituent": "H", "molecule": "CC(Cl)C=O", "product": "[CH2]C(Cl)C=O + [H]", "bond_dissociation_enthalpy_kcal_per_mol": 102.0}

{"substituent": "bromo", "molecule": "CC(N)CBr", "product": "C[C](N)CBr + [H]", "bond_dissociation_enthalpy_kcal_per_mol": 84.1}
{"substituent": "methylsulfonyl", "molecule": "CC(N)CS(C)(=O)=O", "product": "C[C](N)CS(C)(=O)=O + [H]", "bond_dissociation_enthalpy_kcal_per_mol": 88.4}
{"substituent": "chloro", "molecule": "CC(N)CCl", "product": "C[C](N)CCl + [H]", "bond_dissociation_enthalpy_kcal_per_mol": 88.7}
{"substituent": "aminomethyl", "molecule": "CC(N)CCN", "product": "C[C](N)CCN + [H]", "bond_dissociation_enthalpy_kcal_per_mol": 89.7}
{"substituent": "dimethylamino", "molecule": "CC(N)CN(C)C", "product": "C[C](N)CN(C)C + [H]", "bond_dissociation_enthalpy_kcal_per_mol": 89.8}
{"substituent": "methylthio", "molecule": "CSCC(C)N", "product": "CSC[C](C)N + [H]", "bond_dissociation_enthalpy_kcal_per_mol": 89.8}
{"substituent": "amino", "molecule": "CC(N)CN", "product": "C[C](N)CN + [H]", "bond_dissociation_enthalpy_kcal_per_mol": 90.3}
{"substituent": "vinyl", "molecule": "C=CCC(C)N", "product": "C=CC[C](C)N + [H]", "bond_dissociation_enthalpy_kcal_per_mol": 90.6}
{"substituent": "cyclopropyl", "molecule": "CC(N)CC1CC1", "product": "C[C](N)CC1CC1 + [H]", "bond_dissociation_enthalpy_kcal_per_mol": 90.9}
{"substituent": "fluoro", "molecule": "CC(N)CF", "product": "C[C](N)CF + [H]", "bond_dissociation_enthalpy_kcal_per_mol": 91.2}
{"substituent": "methyl", "molecule": "CCC(C)N", "product": "CC[C](C)N + [H]", "bond_dissociation_enthalpy_kcal_per_mol": 91.3}
{"substituent": "acetamido", "molecule": "CC(=O)NCC(C)N", "product": "C[C](N)CNC(C)=O + [H]", "bond_dissociation_enthalpy_kcal_per_mol": 91.6}

{"substituent": "aminomethyl", "molecule": "NCCCCCCCc1ccccc1", "product": "NCCCCC[CH]Cc1ccccc1 + [H]", "bond_dissociation_enthalpy_kcal_per_mol": 97.0}
{"substituent": "trifluoromethyl", "molecule": "FC(F)(F)CCCCCCc1ccccc1", "product": "FC(F)(F)CCCC[CH]Cc1ccccc1 + [H]", "bond_dissociation_enthalpy_kcal_per_mol": 97.1}
{"substituent": "acetamido", "molecule": "CC(=O)NCCCCCCc1ccccc1", "product": "CC(=O)NCCCC[CH]Cc1ccccc1 + [H]", "bond_dissociation_enthalpy_kcal_per_mol": 97.6}
{"substituent": "isopropyl", "molecule": "CC(C)CCCCCCc1ccccc1", "product": "CC(C)CCCC[CH]Cc1ccccc1 + [H]", "bond_dissociation_enthalpy_kcal_per_mol": 97.7}
{"substituent": "cyclopropyl", "molecule": "c1ccc(CCCCCCC2CC2)cc1", "product": "[CH](CCCCC1CC1)Cc1ccccc1 + [H]", "bond_dissociation_enthalpy_kcal_per_mol": 97.9}
{"substituent": "acetoxy", "molecule": "CC(=O)OCCCCCCc1ccccc1", "product": "CC(=O)OCCCC[CH]Cc1ccccc1 + [H]", "bond_dissociation_enthalpy_kcal_per_mol": 97.9}
{"substituent": "nitro", "molecule": "O=[N+]([O-])CCCCCCc1ccccc1", "product": "O=[N+]([O-])CCCC[CH]Cc1ccccc1 + [H]", "bond_dissociation_enthalpy_kcal_per_mol": 98.3}
{"substituent": "formyl", "molecule": "O=CCCCCCCc1ccccc1", "product": "O=CCCCC[CH]Cc1ccccc1 + [H]", "bond_dissociation_enthalpy_kcal_per_mol": 98.5}
{"substituent": "amino", "molecule": "NCCCCCCc1ccccc1", "product": "NCCCC[CH]Cc1ccccc1 + [H]", "bond_dissociation_enthalpy_kcal_per_mol": 98.6}
{"substituent": "fluoro", "molecule": "FCCCCCCc1ccccc1", "product": "FCCCC[CH]Cc1ccccc1 + [H]", "bond_dissociation_enthalpy_kcal_per_mol": 99.0}
{"substituent": "vinyl", "molecule": "C=CCCCCCCc1ccccc1", "product": "C=CCCCC[CH]Cc1ccccc1 + [H]", "bond_dissociation_enthalpy_kcal_per_mol": 99.0}
{"substituent": "dimethylamino", "molecule": "CN(C)CCCCCCc1ccccc1", "product": "CN(C)CCCC[CH]Cc1ccccc1 + [H]", "bond_dissociation_enthalpy_kcal_per_mol": 99.3}